Isomers (calculated, isolated molecules, 298.15 K):

**C6H11NO2S (±0.8 kJ/mol)**

isomer: ΔH relative to the lowest isomer listed (kJ/mol)
O=C(O)[C@@H]1CCC[C@H](S)N1: 2
O=C(O)[C@@H]1CCC[C@@H](S)N1: 0

**C15H16N2O2 (±1.2 kJ/mol)**

C=CC(=C)C(=O)[C@@H]1CN[C@@H]1CC(=O)c1ccncc1: 3
C=CC(=C)C(=O)[C@@H]1CN[C@H]1CC(=O)c1ccncc1: 0

**C8H14S (±1.7 kJ/mol)**

CSC#CCC(C)(C)C: 69
CC(C)(C)CC=C=CS: 68
CC(C)(C)C=C=CCS: 63
C=CS[C@@H](C=C)C(C)C: 41
C=CCS/C=C\C(C)C: 36
CC(C)CC(=S)C1CC1: 29
C=C(/C=C/SC)C(C)C: 21
C=C(C)C(=S)CC(C)C: 0